Computed dissociation curves of FC1C=CC=C1 and CS (methanethiol), C···S (isolated molecules, molecules kept rigid in the shapes that they have in contact, zero with the same shapes far apart, machine-learned potential, ±0.1 kcal/mol)

| distance (Å) | interaction energy (kcal/mol) |
| --- | --- |
| 3.58 | -1.8 |
| 3.78 | -3.0 |
| 3.98 | -3.3 |
| 4.18 | -3.1 |
| 4.38 | -2.8 |
| 4.68 | -2.2 |
| 4.98 | -1.7 |
| 5.48 | -1.1 |
| 5.98 | -0.8 |
| 6.98 | -0.4 |
| 7.98 | -0.2 |
| 9.98 | -0.1 |